Calculated bonds broken and formed (isolated molecules, 298.15 K, bond dissociation enthalpies in kcal/mol, machine-learned potential, ±0.6 kcal/mol)

FC(F)(F)c1c[nH]c(C(F)(F)F)n1 + chloromethane (CCl) → methane (C) + FC(F)(F)c1nc(C(F)(F)F)c(Cl)[nH]1
Broken: H-C in FC(F)(F)c1c[nH]c(C(F)(F)F)n1 122.5, C-Cl in chloromethane (CCl) 83.6
Formed: H-C in methane (C) 104.7, C-Cl in FC(F)(F)c1nc(C(F)(F)F)c(Cl)[nH]1 99.8
ΔH = 206.1 - 204.5 = 1.6 kcal/mol

CC(C)(C)CC(=O)CC(F)(F)F + hydrogen chloride (Cl) → CC(C)(C)Cl + CC(=O)CC(F)(F)F
Broken: C-C in CC(C)(C)CC(=O)CC(F)(F)F 80.0, Cl-H in hydrogen chloride (Cl) 103.0
Formed: C-Cl in CC(C)(C)Cl 85.4, C-H in CC(=O)CC(F)(F)F 96.1
ΔH = 183.0 - 181.5 = 1.5 kcal/mol

C#CC=CCc1ccccc1 + methane (C) → CC=CCc1ccccc1 + acetylene (C#C)
Broken: C-C in C#CC=CCc1ccccc1 139.4, C-H in methane (C) 104.7
Formed: C-C in CC=CCc1ccccc1 101.8, C-H in acetylene (C#C) 133.2
ΔH = 244.1 - 235.0 = 9.1 kcal/mol

CC(=O)CC1CCC([N+](=O)[O-])CC1 + chlorine (ClCl) → CC(=O)C(Cl)C1CCC([N+](=O)[O-])CC1 + hydrogen chloride (Cl)
Broken: C-H in CC(=O)CC1CCC([N+](=O)[O-])CC1 92.5, Cl-Cl in chlorine (ClCl) 57.8
Formed: C-Cl in CC(=O)C(Cl)C1CCC([N+](=O)[O-])CC1 74.5, H-Cl in hydrogen chloride (Cl) 103.0
ΔH = 150.3 - 177.5 = -27.2 kcal/mol

COC(=O)c1cncc(C(C)(C)C)c1 + hydrogen peroxide (OO) → COC(=O)O + CC(C)(C)c1cncc(O)c1
Broken: C-C in COC(=O)c1cncc(C(C)(C)C)c1 107.7, O-O in hydrogen peroxide (OO) 50.1
Formed: C-O in COC(=O)O 111.9, C-O in CC(C)(C)c1cncc(O)c1 111.0
ΔH = 157.8 - 222.9 = -65.1 kcal/mol